Computed enthalpies of isomers (isolated molecules, 298.15 K)

C11H16 (±0.5 kcal/mol)

isomer                     enthalpy above the lowest of these (kcal/mol)
C#C[C@@]12CCCC[C@@H]1CCC2  37.9
Cc1ccccc1C(C)(C)C          4.6
CCc1ccccc1C(C)C            1.5
CCc1cccc(C(C)C)c1          0.0

C6H12OSi (±0.18 kcal/mol)

isomer                    enthalpy above the lowest of these (kcal/mol)
C=C[C@@H]([SiH3])O/C=C/C  0.4
C=C[C@@H]([SiH3])O/C=C\C  0.0

C6H8O (±0.3 kcal/mol)

isomer               enthalpy above the lowest of these (kcal/mol)
C1=C([C@@H]2CO2)CC1  52.1
C=C=CCC(C)=O         26.6
C=CC(C=C)C=O         25.4
Cc1cocc1C            0.0

C9H16N2O (±0.2 kcal/mol)

isomer                            enthalpy above the lowest of these (kcal/mol)
C1C[C@@H]2CN[C@H]3CCOC[C@]23N1    39.2
C1C[C@@H]2CN[C@@H]3CCOC[C@]23N1   13.8
C1C[C@@H]2CN[C@@H]3CCOC[C@@]23N1  4.7
C1C[C@@H]2CN[C@H]3CCOC[C@@]23N1   0.0